Geometry (computed, gas phase, Å, at the energy minimum)

14
C4H6N2S2
S 2.4803 -1.5004 -0.6081
C -1.1140 0.8837 0.2482
H -1.2593 1.6827 -0.4802
S -1.2789 -0.6414 -2.3813
H 0.8260 0.0224 0.4169
C -0.0131 -0.6363 -1.3082
N 1.1205 -1.3667 -1.5855
H -0.4221 2.2992 3.6244
H 1.0736 -1.8928 -2.4418
H -2.0303 0.2934 0.2563
H 2.0857 -2.5181 0.1805
C -0.6156 1.8941 2.6624
N -0.0042 0.0399 -0.1551
C -0.8486 1.4403 1.5717

Structure: C#CCNC(=S)NS

35
C12H18N4S
C 0.1540 1.8930 3.1263
H 1.7409 -1.3910 0.7018
H -0.2381 0.9755 -1.3102
H 1.0818 2.1950 2.6545
H -0.0550 0.3689 -3.5022
N -1.7930 0.5426 3.1489
H 1.8783 -2.1571 -0.8752
H -2.4366 -1.9547 0.1457
C 1.9996 2.4680 -1.6428
H -1.7140 -1.3503 -1.8555
C 0.5968 -0.2596 -2.8957
H -0.4341 -1.9527 -3.8341
H -2.6424 -0.9290 1.6790
H 1.1112 3.0262 -1.3534
C -0.7516 -1.8344 -1.6772
C -0.6692 0.8891 2.5449
N -1.3097 2.1459 4.8664
H 1.6090 -0.1510 -3.2822
C -0.8643 -0.6501 0.5731
C 0.5094 0.1858 -1.4150
N -0.2554 0.3253 1.3810
C 0.1150 -1.7160 -2.9250
C 1.1801 -1.9054 -0.0780
C -2.0359 1.2090 4.2921
H -2.9473 0.9457 4.8116
H 2.0076 2.3162 -2.7198
H 0.6129 0.7024 1.0199
N -0.1602 2.4959 4.2425
H 0.9603 -2.4011 -2.8696
C 0.0146 -1.0520 -0.5999
H 2.8857 3.0287 -1.3566
C -2.0586 -1.2038 0.8197
H 0.7854 -2.8271 0.3477
S 2.0645 0.8870 -0.7840
H -0.9417 -2.8648 -1.3787

Structure: C=C(Nc1cnncn1)[C@@]1(C)CCC[C@@H]1SC

30
C10H12ClN3O4
C -0.6427 -1.4724 -1.7693
O -0.9880 -0.8669 1.7899
C 0.0754 0.9147 -2.3272
C -0.1847 -0.1648 2.6607
O -1.5413 -0.6918 4.5246
N 0.7810 -0.9203 -3.6814
Cl -1.3343 0.1091 -5.0945
H 0.4902 1.4479 -1.4792
C 0.4314 0.1521 -4.5379
C 0.6294 1.3801 -3.6738
H 0.7579 1.3067 6.6032
C -0.3797 -0.7170 0.6027
N -1.0085 -1.3551 -0.4293
H 1.3350 -0.7231 -1.6580
N 0.7068 -0.0080 0.6123
C 0.8377 0.3543 1.9439
H 0.1268 2.2561 -4.0709
O -1.2293 -2.2783 -2.4535
H 0.9806 0.1326 -5.4716
H 1.6994 1.5790 -3.6012
C -0.0113 0.6757 6.1750
H -0.9949 1.1142 6.3172
H 0.4020 -1.8140 -3.9626
H -1.0086 1.0264 -2.3186
H 0.0083 -0.3142 6.6225
C -0.5755 -0.1374 4.0688
O 0.2972 0.5931 4.7771
H -1.7765 -1.9546 -0.1672
H 1.6547 0.9572 2.2945
C 0.4617 -0.5813 -2.2962

Structure: COC(=O)c1cnc(NC(=O)[C@@H]2CC[C@H](Cl)N2)o1

16
C4H8ClNO2
H -0.0182 1.6618 -0.9772
C -0.9236 -0.6997 -0.2552
H 0.3422 -0.8557 1.5120
O 1.6936 -0.1681 -1.3164
N -0.3618 1.6552 -0.0261
Cl -2.9315 1.0550 -0.7493
H -1.7239 -1.4010 -0.0303
H -1.6926 0.6989 1.2037
C -1.3717 0.6859 0.1657
O 2.6221 -0.5011 0.6912
H -0.6686 2.5810 0.2318
H 0.4765 -2.2017 0.4003
H -0.7659 -0.7129 -1.3335
H 3.3761 -0.1499 0.2008
C 0.3563 -1.1175 0.4550
C 1.5909 -0.5303 -0.1725

Structure: N[C@@H](Cl)CCC(=O)O

17
C4H9BO3
O -1.3716 -0.2629 0.8526
H 2.3538 2.4081 2.1999
H -1.2156 -0.2773 -2.8801
H -1.0568 -2.1094 -3.0566
C -0.4588 -0.1319 -0.2549
H -0.7033 1.1248 1.9932
H 1.6560 0.1149 -0.4710
H 1.1837 -0.9432 0.8371
C -0.9785 -1.2329 -2.4304
C 0.9350 0.0001 0.3391
O 0.0997 1.6318 2.1674
H -2.2489 -0.4185 0.4959
H -0.3548 -2.2758 -0.7128
B 1.1135 1.1748 1.3851
C -0.5923 -1.3156 -1.1585
H -0.7097 0.7737 -0.8176
O 2.3483 1.7394 1.5115

Structure: C=C[C@@H](O)CB(O)O

12
C6H4F2
C -0.4730 -0.0673 -1.3130
F 2.6493 -0.2432 0.4908
F -2.6492 0.2431 -0.4908
H 0.8658 0.1158 2.3173
H -1.5977 0.3409 1.8610
C -0.8889 0.1921 1.0608
C 0.4731 0.0677 1.3131
C 1.3335 -0.1223 0.2470
C -1.3335 0.1225 -0.2471
H 1.5976 -0.3418 -1.8610
H -0.8657 -0.1154 -2.3172
C 0.8888 -0.1922 -1.0608

Structure: Fc1ccc(F)cc1